Torsional energies, computed (isolated molecules, the rest relaxed at each angle, atoms numbered as in the SMILES, hydrogens last, machine-learned potential, ±0.004 eV):

CC(C)/C=C/CBr:

| C1-C2-C4-C5 angle (degrees) | torsional energy (eV) |
| --- | --- |
| 0 | 0.010 |
| 30 | 0.051 |
| 60 | 0.091 |
| 90 | 0.032 |
| 120 | 0.000 |
| 150 | 0.043 |
| 180 | 0.096 |
| 210 | 0.043 |
| 240 | 0.000 |
| 270 | 0.032 |
| 300 | 0.091 |
| 330 | 0.051 |

CN(C)C[P@@H][SiH3]:

| C1-N2-C4-P5 angle (degrees) | torsional energy (eV) |
| --- | --- |
| 0 | 0.283 |
| 30 | 0.147 |
| 60 | 0.000 |
| 90 | 0.091 |
| 120 | 0.272 |
| 150 | 0.211 |
| 180 | 0.045 |
| 210 | 0.068 |
| 240 | 0.144 |
| 270 | 0.062 |
| 300 | 0.034 |
| 330 | 0.162 |

COc1ccno1:

| C1-O2-C3-C4 angle (degrees) | torsional energy (eV) |
| --- | --- |
| 0 | 0.000 |
| 30 | 0.052 |
| 60 | 0.135 |
| 90 | 0.138 |
| 120 | 0.091 |
| 150 | 0.038 |
| 180 | 0.009 |
| 210 | 0.038 |
| 240 | 0.091 |
| 270 | 0.138 |
| 300 | 0.135 |
| 330 | 0.052 |